Geometry (calculated, gas phase, Å, at the energy minimum)

14
C5H6N2O
H -1.74 2.51 -0.11
N 0.56 -1.20 0.81
H 0.37 0.40 -2.09
C -1.22 1.68 0.35
H 1.26 -1.48 1.48
C -0.13 -0.03 1.08
H -0.87 -0.80 -1.69
C -0.54 0.61 -0.11
H 1.08 -2.07 -1.06
C -0.06 -0.19 -1.28
H 1.98 -0.60 -0.66
C 1.01 -1.08 -0.60
O -1.22 1.69 1.70
N -0.49 0.56 2.18

Structure: c1onc2c1CCN2